Exchange of chlorine for hydroxyl with O by substituent, computed (isolated molecules, 298.15 K, ±3 kJ/mol)

substituent: molecule | product | reaction enthalpy (kJ/mol)
methoxycarbonyl: C=CCCCC(Cl)C(=O)OC | C=CCCCC(O)C(=O)OC + Cl | 3
cyclobutyl: C=CCCCC(Cl)C1CCC1 | C=CCCCC(O)C1CCC1 + Cl | 28
fluoro: C=CCCCC(F)Cl | C=CCCCC(O)F + Cl | -12
dihydroxyboryl: C=CCCCC(Cl)B(O)O | C=CCCCC(O)B(O)O + Cl | 31
4-cyanophenyl: C=CCCCC(Cl)c1ccc(C#N)cc1 | C=CCCCC(O)c1ccc(C#N)cc1 + Cl | 20
carbamoyl: C=CCCCC(Cl)C(N)=O | C=CCCCC(O)C(N)=O + Cl | 11
H: C=CCCCCCl | C=CCCCCO + Cl | 28
aminomethyl: C=CCCCC(Cl)CN | C=CCCCC(O)CN + Cl | 17